Calculated positions (Å), a relaxed molecule. Atoms in the order of the SMILES, hydrogens last

## FC[C@H]1C[C@H]1/C=C\[SiH3]

Angles: F1–C2–C3 110°, C2–C3–C4 118°, C2–C3–C5 119°, C4–C3–C5 60°, C3–C4–C5 60°, C3–C5–C4 60°, C3–C5–C6 120°, C4–C5–C6 122°, C5–C6–C7 125°, C6–C7–Si8 126°

C6=C7 Z: C5 and Si8 on the same side

atom  x (Å)   y (Å)   z (Å)
F1    0.384   -2.160  2.371
C2    0.213   -0.785  2.225
C3    -0.999  -0.504  1.406
C4    -1.011  0.755   0.579
C5    -0.910  -0.582  -0.097
C6    0.349   -1.031  -0.750
C7    1.114   -0.285  -1.560
Si8   0.759   1.452   -2.127
H9    1.109   -0.394  1.745
H10   0.126   -0.366  3.227
H11   -1.935  -0.811  1.850
H12   -0.118  1.364   0.614
H13   -1.934  1.308   0.496
H14   -1.814  -0.940  -0.574
H15   0.636   -2.058  -0.544
H16   2.000   -0.764  -1.963
H17   1.319   2.455   -1.195
H18   -0.688  1.700   -2.264
H19   1.402   1.644   -3.441